Bond lengths and angles of CSc1cncc(Oc2ccccc2)n1, computed (gas phase, atoms numbered as in the SMILES, hydrogens last):

bond     length (Å)
C1-S2    1.798
S2-C3    1.753
C3:C4    1.396
C4:N5    1.331
N5:C6    1.329
C6:C7    1.396
C7-O8    1.355
O8-C9    1.391
C9:C10   1.387
C10:C11  1.389
C11:C12  1.392
C12:C13  1.390
C13:C14  1.392
C7:N15   1.319
N15:C3   1.334
C14:C9   1.384

angle       value (degrees)
C1-S2-C3    100.4
S2-C3-C4    119.3
S2-C3-N15   119.2
C4-C3-N15   121.5
C3-C4-N5    121.3
C4-N5-C6    117.5
N5-C6-C7    120.3
C6-C7-O8    117.5
C6-C7-N15   123.0
O8-C7-N15   119.6
C7-O8-C9    117.2
O8-C9-C10   119.8
O8-C9-C14   118.5
C10-C9-C14  121.6